**Computed bonds broken and formed (isolated molecules, 298.15 K, bond dissociation enthalpies in kJ/mol, ±3 kJ/mol)**

C#CCN(C)C(C)(C)OC(=O)c1sc(OC)nc1F + CCl → C + C#CCN(CCl)C(C)(C)OC(=O)c1sc(OC)nc1F: ΔH -29.8 kJ/mol
  broken: H-C in C#CCN(C)C(C)(C)OC(=O)c1sc(OC)nc1F 398.1, C-Cl in CCl 349.7
  formed: H-C in C 438.0, C-Cl in C#CCN(CCl)C(C)(C)OC(=O)c1sc(OC)nc1F 339.6

CN(C)C1CCCC1C(N)=O + OO → NO + CN(C)C1CCCC1C(=O)O: ΔH -98.8 kJ/mol
  broken: N-C in CN(C)C1CCCC1C(N)=O 419.8, O-O in OO 209.5
  formed: N-O in NO 265.9, C-O in CN(C)C1CCCC1C(=O)O 462.2

NCc1cccnc1Cc1ccccc1 + O → Oc1cccnc1Cc1ccccc1 + CN: ΔH 40.0 kJ/mol
  broken: C-C in NCc1cccnc1Cc1ccccc1 403.0, O-H in O 496.4
  formed: C-O in Oc1cccnc1Cc1ccccc1 471.6, C-H in CN 387.8